## Bond strengths (computed, isolated molecules, 298.15 K, machine-learned potential, ±2 kJ/mol)

### NC(=O)CC(=O)NCO

| bond | radicals formed | bond dissociation enthalpy (kJ/mol) |
| --- | --- | --- |
| C-C | N[C]=O + [CH2]C(=O)NCO | 358 |
| C-C | [CH2]C(N)=O + O=[C]NCO | 367 |
| C-H | NC(=O)CC(=O)N[CH]O + [H] | 385 |
| C-O | [CH2]NC(=O)CC(N)=O + [OH] | 386 |
| C-H | NC(=O)[CH]C(=O)NCO + [H] | 390 |
| C-N | [NH]C(=O)CC(N)=O + [CH2]O | 419 |
| C-N | NC(=O)C[C]=O + [NH]CO | 420 |
| C-N | [NH2] + O=[C]CC(=O)NCO | 425 |
| O-H | NC(=O)CC(=O)NC[O] + [H] | 450 |
| N-H | NC(=O)CC(=O)[N]CO + [H] | 466 |
| N-H | [NH]C(=O)CC(=O)NCO + [H] | 479 |

### CC(=O)CC1CSCS1

| bond | radicals formed | bond dissociation enthalpy (kJ/mol) |
| --- | --- | --- |
| C-C | [CH2]C(C)=O + [CH]1CSCS1 | 322 |
| C-C | C[C]=O + [CH2]C1CSCS1 | 350 |
| C-C | [CH3] + O=[C]CC1CSCS1 | 356 |
| C-H | CC(=O)CC1CS[CH]S1 + [H] | 363 |
| C-H | CC(=O)C[C]1CSCS1 + [H] | 381 |
| C-H | CC(=O)[CH]C1CSCS1 + [H] | 384 |
| C-H | CC(=O)CC1[CH]SCS1 + [H] | 389 |
| C-H | [CH2]C(=O)CC1CSCS1 + [H] | 404 |